Calculated forces (hartree/bohr, ±0.00018) and positions (bohr), distorted molecules. Atoms in the order of the SMILES, hydrogens last

CO/C=C/C=C/C=C\Oc1ccccc1

Energy above the relaxed shape: 0.0987 hartree

atom Fx Fy Fz x y z
C1 0.0016 -0.0053 -0.0026 -6.380 5.735 -7.036
O2 0.0074 -0.0110 0.0007 -6.568 7.469 -5.009
C3 -0.1120 0.1633 -0.0068 -5.209 6.897 -2.926
C4 0.0871 -0.2285 -0.1386 -3.775 5.314 -2.124
C5 0.0339 0.0174 0.0965 -2.346 4.544 -0.210
C6 -0.0031 -0.0022 -0.0100 -0.785 2.588 0.257
C7 -0.0017 0.0024 0.0003 0.555 2.265 2.614
C8 0.0003 -0.0016 -0.0025 2.176 0.381 3.091
O9 -0.0006 0.0016 0.0013 2.803 -1.327 1.249
C10 0.0004 -0.0011 0.0000 3.471 -3.713 2.007
C11 0.0001 0.0006 -0.0004 5.021 -5.063 0.367
C12 -0.0001 -0.0001 0.0006 5.722 -7.513 0.974
C13 -0.0002 0.0002 -0.0002 4.894 -8.620 3.215
C14 0.0001 -0.0005 0.0005 3.338 -7.258 4.829
C15 -0.0001 0.0004 -0.0001 2.605 -4.801 4.236
H16 -0.0006 0.0010 0.0001 -7.573 6.468 -8.530
H17 -0.0010 -0.0006 -0.0003 -4.434 5.594 -7.701
H18 0.0007 0.0010 -0.0013 -7.043 3.866 -6.464
H19 -0.0139 0.0193 -0.0023 -5.470 8.315 -1.479
H20 -0.0088 0.0459 0.0465 -3.439 3.478 -4.016
H21 0.0112 -0.0022 0.0204 -2.623 5.965 1.244
H22 -0.0006 0.0001 -0.0012 -0.491 1.167 -1.188
H23 0.0000 -0.0001 -0.0003 0.265 3.634 4.104
H24 -0.0003 0.0001 0.0000 3.160 0.166 4.870
H25 -0.0002 -0.0002 0.0002 5.656 -4.164 -1.354
H26 0.0001 -0.0001 -0.0002 6.928 -8.559 -0.299
H27 0.0000 0.0001 0.0000 5.448 -10.527 3.686
H28 0.0001 0.0002 -0.0004 2.665 -8.108 6.561
H29 0.0000 0.0000 0.0000 1.345 -3.769 5.467

C/C=C/[C@H](C=O)C(C)(C)C

Energy above the relaxed shape: 0.2528 hartree

atom Fx Fy Fz x y z
C1 -0.0126 0.1103 0.0040 6.759 1.269 1.140
C2 0.0458 0.0633 0.0293 4.462 0.269 -0.163
C3 -0.1119 0.0042 0.0379 2.323 1.430 0.089
C4 0.0851 -0.1656 -0.0034 -0.175 0.770 -1.248
C5 -0.0270 0.1950 -0.0076 -1.246 2.643 -2.484
O6 -0.0127 -0.0169 -0.0734 -1.465 3.108 -4.649
C7 0.0999 -0.1936 -0.1606 -2.389 -0.565 0.172
C8 -0.0728 0.0278 0.1576 -3.488 0.666 1.979
C9 0.0444 0.1707 0.0182 -1.099 -3.495 0.978
C10 -0.0511 0.0914 0.1069 -4.314 -1.730 -1.892
H11 -0.0070 -0.0053 -0.0443 6.449 2.365 3.051
H12 0.0684 -0.1046 0.0430 7.655 -0.090 1.930
H13 -0.0464 -0.0200 0.0173 8.373 2.339 -0.024
H14 0.0038 -0.0452 -0.0580 5.013 -0.595 -1.757
H15 0.0315 0.0088 -0.0042 1.599 2.403 1.796
H16 -0.0266 0.0323 0.0377 0.601 -0.720 -2.904
H17 -0.0024 -0.0423 0.0062 -1.600 4.624 -1.373
H18 0.0017 0.0006 -0.0094 -4.835 -0.476 3.108
H19 -0.0273 0.0537 -0.0158 -4.449 2.248 1.487
H20 0.0224 0.0229 0.0338 -2.099 1.050 3.316
H21 0.0182 -0.0016 0.0142 0.364 -3.014 2.261
H22 0.0313 -0.0440 -0.0824 -0.370 -4.076 -0.610
H23 -0.1036 -0.0784 0.0591 -2.408 -4.328 1.855
H24 0.0337 -0.0015 -0.0477 -5.803 -2.657 -0.493
H25 -0.0037 -0.0177 -0.0104 -5.266 0.065 -2.470
H26 0.0189 -0.0442 -0.0479 -3.187 -2.325 -3.308

C[C@H](O)[C@H](O)Cc1ccccc1

Energy above the relaxed shape: 0.2263 hartree

atom Fx Fy Fz x y z
C1 0.1165 0.1879 0.0724 3.971 0.839 -5.094
C2 -0.0268 0.1017 -0.0026 4.529 0.791 -2.202
O3 0.0045 -0.0477 0.0494 5.925 -1.229 -1.580
C4 0.2280 -0.2923 0.0346 1.781 1.342 -0.429
O5 -0.0993 0.0283 0.0493 3.053 0.960 1.964
C6 -0.0725 -0.0257 -0.0736 0.285 -0.853 -0.984
C7 0.0902 -0.1096 0.0804 -2.096 -0.699 0.511
C8 0.0986 0.0168 -0.1476 -2.042 -2.238 2.849
C9 -0.1427 -0.0181 0.2058 -3.898 -1.924 4.228
C10 -0.0061 -0.0051 -0.0676 -5.972 -0.208 4.244
C11 -0.0128 0.0199 0.0417 -6.059 1.074 1.899
C12 -0.0647 0.0775 -0.0558 -3.953 0.819 0.290
H13 0.0027 -0.0300 0.0048 3.056 2.725 -5.571
H14 -0.0991 -0.1583 -0.0564 3.128 -0.612 -5.476
H15 -0.0116 -0.0079 -0.0039 5.879 0.973 -5.934
H16 -0.0246 -0.0171 -0.0124 5.754 2.534 -1.647
H17 -0.0030 0.0042 -0.0397 6.017 -1.326 0.326
H18 -0.0993 0.2597 -0.0620 1.215 2.812 -0.874
H19 0.0713 -0.0070 -0.0291 1.380 1.051 3.158
H20 0.0252 -0.0078 0.0446 -0.492 -0.638 -3.149
H21 -0.0059 0.0303 -0.0023 1.209 -2.777 -0.778
H22 0.0101 -0.0118 0.0091 -0.571 -3.577 3.031
H23 0.0099 0.0060 -0.0266 -4.041 -3.032 6.086
H24 0.0240 0.0093 -0.0107 -7.630 -0.456 5.531
H25 0.0104 -0.0142 -0.0053 -7.521 2.539 1.583
H26 -0.0229 0.0112 0.0036 -3.646 1.877 -1.462